Geometry, calculated (gas phase, Å, at the energy minimum):

44
C15H21N5O3
H -8.357 1.050 -1.805
H -4.778 -2.650 -1.481
H -5.892 -2.127 -2.756
H -8.755 0.169 -3.307
C -2.592 -0.953 -1.020
C -0.249 1.230 0.594
O -5.790 1.470 -1.585
H 4.419 -1.114 3.373
H -3.673 0.860 -0.909
N -0.394 -1.289 -0.201
C -5.846 0.332 -1.980
N -1.378 0.858 0.018
H 3.148 0.635 -0.340
H 6.134 2.600 2.040
H 6.171 0.645 3.596
H -7.670 1.587 -3.348
H 2.774 0.242 2.061
C 3.996 0.480 0.327
C 5.746 1.632 1.721
N 0.830 0.475 0.816
C 3.558 -0.325 1.560
H 4.908 2.379 -0.128
C -7.991 0.723 -2.774
C 4.737 -0.537 2.504
C 2.988 -1.643 1.111
H 6.562 1.117 1.205
O 3.604 -2.687 1.159
C 5.322 0.805 2.930
N 1.706 -1.693 0.550
O -6.904 -0.196 -2.610
H 1.463 -2.617 0.224
H 4.748 -0.099 -0.217
C -1.403 -0.433 -0.370
C -3.667 -0.171 -1.226
H -2.548 -1.989 -1.319
H 5.498 -1.133 1.996
H -0.184 2.259 0.923
N -4.825 -0.593 -1.840
C 4.584 1.820 0.752
C 0.693 -0.781 0.395
H 4.572 1.362 3.500
C -4.920 -1.963 -2.315
H -4.146 -2.149 -3.059
H 3.800 2.411 1.236

Structure: COC(=O)N(C)/C=C/c1ncnc(NC(=O)C2CCCCC2)n1

23
C7H12O4
C 1.583 -1.785 0.655
C 2.210 -1.498 1.991
O -0.405 -0.084 1.496
C -1.483 1.642 -0.659
H 2.274 -2.426 0.106
C -0.086 1.666 -0.076
H 0.671 -2.354 0.820
C 1.307 -0.507 -0.106
H -2.711 -0.228 -3.024
C -2.779 0.525 -2.245
H -2.202 1.370 0.120
O 2.734 -0.462 2.309
H 0.634 1.919 -0.852
H -1.755 2.625 -1.058
H -3.132 1.464 -2.682
O -1.492 0.676 -1.691
H 2.207 0.106 -0.182
C 0.224 0.318 0.542
O 2.160 -2.567 2.809
H -3.497 0.198 -1.488
H 2.596 -2.299 3.627
H -0.035 2.416 0.714
H 0.976 -0.714 -1.127

Structure: COCCC(=O)CCC(=O)O